Computed tautomers (gas phase, 298.15 K, ±0.02 eV)

tautomer A: tautomer B, ΔH (A to B) (eV), ΔG (A to B) (eV)
N#CC1=CC2=CC=CC(C=O)C2=N1: N#Cc1cc2cccc(C=O)c2[nH]1, -1.850, -1.802
N#CC1=Cc2cccc(=CO)c2=N1: N#Cc1cc2cccc(C=O)c2[nH]1, -0.893, -0.912
CC(N=O)C1CCSC1: CC(=NO)C1CCSC1, -0.765, -0.753
C=C1C=C(C(=O)OC)C=CN1: COC(=O)c1ccnc(C)c1, -0.915, -0.936